Geometry and vibrations of O/N=C/COC(F)(F)c1ccnc2c1CC2, C10H10F2N2O2 (calculated, gas phase, Å, at the energy minimum)

26
O/N=C/COC(F)(F)c1ccnc2c1CC2 C10H10F2N2O2
C -0.2379 2.6478 1.9673
C -0.3633 2.8159 0.4672
H 0.5787 3.2014 2.4258
C 0.2866 -0.3607 -1.5034
C -0.0537 1.0448 -1.1101
C -0.3320 2.0281 -2.0668
H 0.7164 -5.1078 2.6637
O 0.0037 -4.6899 2.1754
H 1.5112 -2.6532 -0.7081
C 0.4276 -2.5666 -0.6933
C -0.0772 1.4824 0.1957
N 0.6837 -3.9869 1.1819
C 0.0808 1.1339 1.6614
H -0.3429 1.7781 -3.1175
H -1.1535 2.8170 2.5302
F -0.4083 -0.7350 -2.6136
C -0.6068 3.3375 -1.6751
H 1.0770 0.8087 1.9524
F 1.5950 -0.4407 -1.8824
C -0.1308 -3.3517 0.4386
H -0.6535 0.4275 2.0411
N -0.6309 3.7743 -0.3992
O 0.0394 -1.1994 -0.4730
H -0.8221 4.0799 -2.4315
H 0.0149 -2.9088 -1.6422
H -1.2018 -3.3768 0.6157

Vibrational wavenumbers, cm⁻¹: 8, 30, 40, 74, 110, 131, 182, 191, 222, 238, 280, 307, 320, 329, 423, 439, 479, 487, 511, 567, 608, 612, 628, 679, 752, 769, 801, 849, 850, 898, 906, 947, 971, 983, 1021, 1045, 1050, 1075, 1084, 1095, 1144, 1160, 1189, 1195, 1205, 1212, 1218, 1272, 1274, 1281, 1353, 1366, 1404, 1409, 1463, 1464, 1484, 1516, 1520, 1628, 1665, 1709, 3068, 3077, 3082, 3129, 3134, 3142, 3146, 3184, 3212, 3841
Zero-point energy: 509.2 kJ/mol
Entropy at 298.15 K (vibrations below 60 cm^-1 counted as 60): 505.9 J/(mol K)
Rotational constants (GHz): 0.897, 0.305, 0.242